Computed acidities (isolated molecules, 298.15 K, from a machine-learned potential, ±0.6 kcal/mol)

CC(=O)COC(=O)C(N)C(C)=O

ion formed	atom	deprotonation enthalpy (kcal/mol)
CC(=O)COC(=O)[C-](N)C(C)=O	C	336.1
CC(=O)[CH-]OC(=O)C(N)C(C)=O	C	350.4
[CH2-]C(=O)COC(=O)C(N)C(C)=O	C	352.2
[CH2-]C(=O)C(N)C(=O)OCC(C)=O	C	355.0
CC(=O)COC(=O)C([NH-])C(C)=O	N	371.7

Oc1cccc2ccc(-c3ccccc3)cc12

ion formed	atom	deprotonation enthalpy (kcal/mol)
[O-]c1cccc2ccc(-c3ccccc3)cc12	O	339.4

CC(C)(C)c1cccc(CC[N+](=O)[O-])c1

ion formed	atom	deprotonation enthalpy (kcal/mol)
CC(C)(C)c1cccc(C[CH-][N+](=O)[O-])c1	C	351.1